Tautomeric equilibria (computed, gas phase, 298.15 K, ±0.6 kcal/mol)

| tautomer A | tautomer B | ΔH (A to B) (kcal/mol) | ΔG (A to B) (kcal/mol) | B at equilibrium (%) |
| --- | --- | --- | --- | --- |
| O=C(CB(O)O)CB(O)O | OB(O)C=C(O)CB(O)O | 8.7 | 8.8 | <1 |
| OB(O)CC(O)=Cc1ccc(F)cc1 | OB(O)C=C(O)Cc1ccc(F)cc1 | -2.7 | -2.5 | 99 |
| O=C(CB(O)O)Cc1ccc(F)cc1 | OB(O)C=C(O)Cc1ccc(F)cc1 | 6.8 | 7.0 | <1 |